# Geometry (computed, isolated molecules, Å, at the energy minimum)

32
C10H18N4
H 1.0817 1.5347 -1.9751
H 0.0528 1.6412 -3.3967
N 2.0294 -1.4880 0.4734
H -3.1127 0.5463 -1.7862
C -2.1945 0.5163 -2.3744
C -0.0756 -0.8360 3.8876
H 3.4072 -2.8927 0.6913
N 2.5385 -2.7726 0.1890
N 0.7057 -1.9067 3.8763
H -1.6153 3.1316 -2.1330
H -0.5231 3.0669 -0.7539
C -1.3634 2.5665 -1.2348
H 1.8923 -3.4894 0.5045
H 1.6022 -1.1010 -0.3511
C 0.2468 0.7942 0.6437
C 1.3863 -2.1267 2.7464
H -0.6373 -0.6481 4.7920
H -1.7667 0.2224 0.2192
C 0.4450 -0.1722 1.7711
H 2.0308 -2.9956 2.7364
H -0.5835 -0.7454 -0.6318
H -2.2178 2.6109 -0.5574
N -0.2365 0.0413 2.8926
C -0.8224 0.2805 -0.3283
H 1.1954 0.9611 0.1292
H -1.9924 -0.5241 -2.6344
H -2.3668 1.0677 -3.2996
C 0.2219 1.0862 -2.4730
H -0.0694 1.7402 1.0776
H 0.4785 0.0600 -2.7452
C -1.0280 1.1211 -1.5956
C 1.2910 -1.2904 1.6402

Structure: CC(C)(C)CCc1ncncc1NN

46
C14H28N2O2
H -2.7082 -1.6220 2.8878
H 1.1309 0.8036 3.9452
H 0.5221 -0.9510 -4.1106
C -1.8431 -2.2056 2.5676
H 1.5041 -0.8070 -1.6686
C 0.8360 0.7482 -3.0799
C -1.2068 -0.4221 0.9162
H -1.0023 -1.9594 3.2152
H 1.3615 -0.7325 0.4315
C 1.8330 0.1368 -2.1037
C 2.0097 1.2419 -1.0586
H -2.0804 -3.2624 2.6997
C 1.1244 0.2244 0.8981
C -0.3085 -2.7763 0.6970
H 0.5548 -2.5827 1.3335
H 1.9512 0.5179 1.5524
H -0.1583 0.7771 -2.6200
H 2.1848 2.1299 -3.9729
H -2.0930 0.1350 1.2273
C 1.3661 2.1667 -3.2515
H 2.7768 -0.0366 -2.6271
H -1.7525 1.9450 3.9984
O 0.9548 1.2219 -0.1072
C 1.8850 2.5540 -1.8542
C -1.0408 1.1811 3.7254
H 0.6959 2.5771 3.8806
H -2.4652 -2.0828 -0.8277
H -2.9720 -3.3064 0.3399
H 0.1218 0.7588 -5.9222
C -1.4993 -1.9161 1.1104
H 1.1866 3.1980 -1.3236
C -2.6956 -2.2578 0.2247
H -0.0278 -2.5876 -0.3419
H -0.5607 -3.8340 0.7871
C 0.4174 1.5596 3.6540
C -0.3574 1.3012 2.3999
H -1.0676 -0.2180 -0.1513
O -0.2991 0.4969 -5.1014
N 0.8099 -0.0017 -4.3265
H 2.9669 1.1623 -0.5332
N -0.0628 0.0902 1.6804
H 0.6132 2.8531 -3.6308
H -3.5628 -1.6493 0.4860
H 2.8380 3.0764 -1.9107
H -0.6089 2.1692 1.7979
H -1.2714 0.1846 4.0671

Structure: CC(C)(C)CN(CO[C@@H]1CC[C@@H](NO)C1)C1CC1

46
C14H28N2O2
H 0.4720 1.1782 -1.1214
H 2.0768 2.4474 -0.0303
H -3.4577 -1.0948 1.9976
H -3.8702 -2.1608 -0.1966
H 2.1210 0.1078 -0.0182
H -0.1757 -2.4966 -1.7857
C -0.5178 -0.4027 -2.2408
H -0.9079 -2.1912 0.6667
C -1.8551 -0.3211 -1.4742
C 0.5336 1.1542 2.1643
H 0.0956 3.0672 1.1836
H 1.2600 -1.6250 -2.3306
C 2.2197 2.4880 1.0497
H 0.0337 -0.6622 -4.3187
H -2.4922 -1.1362 -1.8246
H -1.4496 1.5893 0.2226
N 3.0506 0.3211 0.3350
C 0.2410 0.9205 -2.1526
N -1.8871 -0.3952 -0.0219
O 0.0584 0.4099 1.0479
C -1.3279 0.6423 0.7564
H -0.3489 1.7302 -2.5873
C 2.8648 1.1631 1.5176
H 4.3355 -1.0674 0.2837
H -1.8484 0.6995 1.7191
O 3.5250 -0.9651 0.7855
H -2.9028 -3.6286 0.2987
H -2.4779 -2.5357 2.5494
H 3.8524 1.3154 1.9482
H 1.1816 0.8580 -2.7027
C -0.8688 -0.6589 -3.7062
C 1.8873 0.5849 2.5534
C 0.3544 -1.5440 -1.7269
C -2.8116 -1.9175 1.7304
H 1.8999 -0.5026 2.5712
C 0.8726 2.5954 1.7838
H -1.3651 -1.6229 -3.8284
H 0.6497 -1.3834 -0.6909
H -1.5330 0.1170 -4.0924
H 0.9792 3.1793 2.7000
C -1.8644 -1.6873 0.5887
H -0.2023 1.0936 2.9729
H 2.1455 0.9498 3.5495
H -2.3467 0.6117 -1.7704
H 2.8636 3.3411 1.2508
C -3.0624 -2.5655 0.3944

Structure: CC(C)(C)CN(CO[C@@H]1CC[C@H](NO)C1)C1CC1

36
C11H23NS
H 0.8538 0.7045 -1.0224
H -0.2012 -2.2955 -3.2205
C -1.3952 2.0552 1.1539
H -0.0026 2.6922 -1.0844
H -2.4289 -3.5609 -3.0856
C -0.2518 -1.8996 -2.2045
H 0.9047 -3.0467 0.6991
H -1.7504 1.4828 0.2987
C 0.1080 2.2989 1.0541
H -1.5755 -3.0652 0.7659
H 1.7205 -2.5963 -1.6819
H 0.3053 -1.7257 1.6786
C 0.8525 0.9635 0.9818
H -0.8043 -0.9600 -2.2467
H 1.9352 1.1542 1.0610
H -1.6182 -1.4132 0.1490
C -1.0554 -2.3487 0.1285
C 1.1567 -1.6599 -1.6641
C 0.5926 3.0371 2.2989
C 0.3549 -2.1022 0.6563
H -0.0338 4.1344 -0.0809
H -0.5102 -3.8388 -1.3117
H -1.6366 1.4973 2.0606
C 1.1383 -1.1342 -0.2315
N 0.5279 0.1942 -0.2104
H 1.6633 3.2398 2.2432
H -1.9342 3.0030 1.1880
S -2.7247 -3.1206 -1.8571
H 1.4871 3.2714 -0.3170
C 0.4109 3.1438 -0.1819
H 2.1754 -1.0908 0.1358
H 1.6928 -0.9580 -2.3082
H 0.5741 0.3713 1.8561
C -1.0093 -2.8665 -1.3052
H 0.0738 3.9904 2.4055
H 0.4046 2.4489 3.1986

Structure: CC(C)(C)CN[C@H]1CC[C@@H](S)CC1